**Bond dissociation enthalpy by substituent (calculated, isolated molecules, 298.15 K, machine-learned potential, ±0.6 kcal/mol)**

substituent     molecule                product                           bond dissociation enthalpy (kcal/mol)
4-chlorophenyl  COC(C)(OC)c1ccc(Cl)cc1  [CH2]C(OC)(OC)c1ccc(Cl)cc1 + [H]  102.9
isopropyl       COC(C)(OC)C(C)C         [CH2]C(OC)(OC)C(C)C + [H]         102.6
nitro           COC(C)(OC)[N+](=O)[O-]  [CH2]C(OC)(OC)[N+](=O)[O-] + [H]  104.5
2-thienyl       COC(C)(OC)c1cccs1       [CH2]C(OC)(OC)c1cccs1 + [H]       102.9
chloromethyl    COC(C)(CCl)OC           [CH2]C(CCl)(OC)OC + [H]           103.5
hydroxymethyl   COC(C)(CO)OC            [CH2]C(CO)(OC)OC + [H]            103.5
chloro          COC(C)(Cl)OC            [CH2]C(Cl)(OC)OC + [H]            103.3
ethynyl         C#CC(C)(OC)OC           C#CC([CH2])(OC)OC + [H]           103.5

substituent  molecule                      product                            bond dissociation enthalpy (kcal/mol)
amino        NCNC(=O)c1cccc(Cc2ccccc2)c1   NCN[C]=O + [c]1cccc(Cc2ccccc2)c1   101.3
mercapto     O=C(NCS)c1cccc(Cc2ccccc2)c1   O=[C]NCS + [c]1cccc(Cc2ccccc2)c1   102.7
hydroxy      O=C(NCO)c1cccc(Cc2ccccc2)c1   O=[C]NCO + [c]1cccc(Cc2ccccc2)c1   103.3
methyl       CCNC(=O)c1cccc(Cc2ccccc2)c1   CCN[C]=O + [c]1cccc(Cc2ccccc2)c1   101.5
fluoro       O=C(NCF)c1cccc(Cc2ccccc2)c1   O=[C]NCF + [c]1cccc(Cc2ccccc2)c1   102.1
chloro       O=C(NCCl)c1cccc(Cc2ccccc2)c1  O=[C]NCCl + [c]1cccc(Cc2ccccc2)c1  102.9
bromo        O=C(NCBr)c1cccc(Cc2ccccc2)c1  O=[C]NCBr + [c]1cccc(Cc2ccccc2)c1  103.4
H            CNC(=O)c1cccc(Cc2ccccc2)c1    CN[C]=O + [c]1cccc(Cc2ccccc2)c1    101.5